**Isomers, computed (gas phase, 298.15 K)**

C15H20O3 (±0.8 kcal/mol)

isomer: enthalpy above the lowest of these (kcal/mol)
- CC(C)(C)CC(=O)OC(=O)CCc1ccccc1: 0.0
- CC(=O)CC[C@H](C)OC(=O)Cc1ccc(C)cc1: 2.6
- CC(=O)CCC(=O)O[C@H](C)CCc1ccccc1: 3.6
- CC(=O)CC[C@H](COC(C)=O)Cc1ccccc1: 6.8
- COc1ccc(/C(O)=C/C(=O)CC(C)(C)C)cc1: 21.0
- CO[C@H]1CCCCC[C@@H]1C(=O)Oc1ccccc1: 25.2
- C=C(C)C[C@H](C)OC(=O)Cc1ccc(OC)cc1: 27.8
- COc1ccc(CC(=O)C(=O)CC(C)(C)C)cc1: 28.3
- C=COCc1ccc(C(C)C)cc1CC(=O)OC: 32.5
- C[C@H](COc1ccccc1)OC(=O)CC1CCC1: 36.7
- COc1ccc(CC(=O)O[C@H](C)CC2CC2)cc1: 37.6
- COC(=O)[C@H]1CCCC[C@H]1C#C[C@H]1CO[C@@H]2C[C@H]12: 78.6

C4H9NO3SSi (±0.2 kcal/mol)

- C[S@](=O)CC(=O)O/N=C\[SiH3]: 0.0
- C[S@](=O)CC(=O)O/N=C/[SiH3]: 0.5

C15H22N4 (±0.3 kcal/mol)

- c1cc(C[C@H]2C[C@H]3[C@@H]4CCCC[C@@H]4N[C@H]3C2)nnn1: 0.0
- c1cc(C[C@H]2C[C@H]3[C@H]4CCCC[C@@H]4N[C@H]3C2)nnn1: 0.5
- c1cc(C[C@H]2C[C@H]3[C@@H]4CCCC[C@H]4N[C@H]3C2)nnn1: 0.7
- c1cc(C[C@H]2C[C@H]3[C@@H]4CCCC[C@H]4N[C@@H]3C2)nnn1: 13.2

C12H12ClN3O (±0.3 kcal/mol)

- CN(C)c1ccc2cc(Cl)cnc2c1/C=N/O: 0.0
- CN(C)c1ccc2cc(Cl)cnc2c1/C=N\O: 0.0

C7H12F3NOSi (±0.2 kcal/mol)

- C[Si](C)(C)/C=C/C=N/OC(F)(F)F: 0.0
- C[Si](C)(C)/C=C/C=N\OC(F)(F)F: 0.8
- C[Si](C)(C)/C=C\C=N\OC(F)(F)F: 2.2
- C[Si](C)(C)/C=C\C=N/OC(F)(F)F: 3.1

C14H24S (±0.2 kcal/mol)

- C1CC[C@H]2CCC[C@@]23CCCS[C@@H]3CC1: 0.0
- C1CC[C@H]2CCC[C@]23CCCS[C@@H]3CC1: 1.5
- C1CC[C@H]2CCC[C@@]23CCCS[C@H]3CC1: 2.3
- C1CC[C@H]2CCC[C@]23CCCS[C@H]3CC1: 4.0

C13H14O3 (±0.3 kcal/mol)

- COC(=O)/C=C(/Oc1ccccc1)C1CC1: 0.0
- COC(=O)/C=C(\Oc1ccccc1)C1CC1: 5.9

C7H15NO2 (±0.5 kcal/mol)

- CCNC(=O)OCC(C)C: 0.0
- CC(=O)NC[C@H](C)CCO: 5.3
- CC(=O)C[C@](N)(O)C(C)C: 7.8
- COC[C@H](C)CNC(C)=O: 16.2
- CC(=O)O[C@H](C)CN(C)C: 18.2
- COC(=O)C[C@H](C)N(C)C: 23.6
- OCC1CCN(CO)CC1: 26.8
- CO[C@H]1CCC[C@H](CO)N1: 27.8
- NCCOCOCC1CC1: 58.5
- C=CCOCOCN(C)C: 61.1
- CC(C)(C)[C@]1(O)C[C@H]1NO: 70.9
- CC(C)[C@H](C)CC[N+](=O)[O-]: 72.3